# Proton affinities, calculated (isolated molecules, 298.15 K, ±1.8 kJ/mol)

## C=CC1CC1P(C)C

ion formed: atom; proton affinity (kJ/mol)
- C=CC1CC1[PH+](C)C: P; 967

## C=CC1CC1S(C)(=O)=O

- C=CC1CC1S(C)(=O)=[OH+]: O; 830

## C=CC1CC1SC

- C=CC1CC1[SH+]C: S; 846

## C=CCC1CC1S

- C=CCC1CC1[SH2+]: S; 810

## CC#CC1CC1N

- CC#CC1CC1[NH3+]: N; 921

## CC(=O)C1CC1S

- CC(=[OH+])C1CC1S: O; 857
- CC(=O)C1CC1[SH2+]: S; 782

## CC(=O)OC1CC1C#N

- CC(=O)OC1CC1C#[NH+]: N; 811
- CC(=[OH+])OC1CC1C#N: O; 809
- CC(=O)[OH+]C1CC1C#N: O; 732

## CC(C)(C)C1CC1C#N

- CC(C)(C)C1CC1C#[NH+]: N; 827

## CC(C)C1CC1N

- CC(C)C1CC1[NH3+]: N; 911